Bond dissociation enthalpies, computed (isolated molecules, 298.15 K, from a machine-learned potential, ±0.02 eV)

Brc1cc(C2CC2)no1:

bond: radicals formed, bond dissociation enthalpy (eV)
C-H: Brc1[c]c(C2CC2)no1 + [H], 5.278
C-C: Brc1c[c]no1 + [CH]1CC1, 5.161
C-H: Brc1cc(C2[CH]C2)no1 + [H], 4.728
C-H: Brc1cc([C]2CC2)no1 + [H], 4.435
C-Br: [Br] + [c]1cc(C2CC2)no1, 3.652

Brc1cc(Cc2ccccc2)on1:

C-H: Brc1[c]c(Cc2ccccc2)on1 + [H], 5.331
C-H: Brc1cc(Cc2cc[c]cc2)on1 + [H], 4.904
C-H: Brc1cc(Cc2[c]cccc2)on1 + [H], 4.900
C-H: Brc1cc(Cc2c[c]ccc2)on1 + [H], 4.896
C-C: Brc1c[c]on1 + [CH2]c1ccccc1, 4.345
C-C: [CH2]c1cc(Br)no1 + [c]1ccccc1, 3.949
C-Br: [Br] + [c]1cc(Cc2ccccc2)on1, 3.607
C-H: Brc1cc([CH]c2ccccc2)on1 + [H], 3.566

C#Cc1cc(-c2ccccc2)no1:

C-C: [C]#C + [c]1cc(-c2ccccc2)no1, 6.255
C-H: [C]#Cc1cc(-c2ccccc2)no1 + [H], 5.686
C-C: C#Cc1c[c]no1 + [c]1ccccc1, 5.360
C-H: C#Cc1[c]c(-c2ccccc2)no1 + [H], 5.257
C-H: C#Cc1cc(-c2cc[c]cc2)no1 + [H], 4.901
C-H: C#Cc1cc(-c2c[c]ccc2)no1 + [H], 4.895
C-H: C#Cc1cc(-c2[c]cccc2)no1 + [H], 4.878